Computed positions (bohr) and forces (hartree/bohr, ±0.00018), distorted molecules. Atoms in the order of the SMILES, hydrogens last

## CC#C/C=C/C=C\c1ccco1

Energy above the relaxed shape: 0.3879 hartree

22
positions, forces
C 2.947 -0.333 -9.162 0.0412 -0.1352 -0.0824
C 3.046 0.574 -6.906 -0.0162 0.1242 0.2969
C 2.781 1.729 -4.673 0.0102 -0.0906 -0.1159
C 2.774 2.138 -2.002 0.0258 0.0793 -0.0024
C 1.254 1.315 -0.039 0.1823 0.1734 0.0012
C 1.798 2.494 2.354 -0.1727 -0.2805 0.0133
C -0.143 1.544 4.281 0.1064 0.1414 0.0377
C -1.965 -0.159 4.768 0.0190 -0.0632 -0.1405
C -3.333 -1.234 6.442 -0.0493 0.0035 0.1820
C -4.796 -3.416 6.046 0.2858 0.1610 -0.3148
C -4.174 -3.686 2.992 0.0333 0.0860 0.1645
O -2.362 -1.835 2.454 -0.0446 -0.0326 0.0092
H 4.339 -2.032 -9.601 -0.0241 0.0233 0.0184
H 3.660 0.853 -10.358 0.0344 0.0772 -0.0810
H 1.236 -0.967 -9.758 -0.0540 -0.0167 -0.0174
H 4.002 4.059 -1.578 -0.0257 -0.0521 -0.0043
H 0.254 0.019 -0.522 -0.1302 -0.1595 -0.0308
H 2.062 4.146 2.620 0.0578 0.2105 0.0291
H 0.063 3.041 6.089 -0.0098 -0.0435 -0.0424
H -3.103 -0.226 8.525 -0.0126 -0.0299 -0.0521
H -5.978 -4.065 6.894 -0.2462 -0.1432 0.1806
H -4.977 -5.016 1.882 -0.0109 -0.0327 -0.0492

## Cc1ccc(CSC(=O)CC(F)F)cc1

Energy above the relaxed shape: 0.0223 hartree

27
positions, forces
C -6.794 5.681 -4.055 -0.0002 0.0005 -0.0004
C -4.783 4.337 -2.570 0.0003 -0.0001 0.0002
C -2.271 4.369 -3.373 0.0004 0.0001 0.0000
C -0.393 3.174 -1.985 -0.0009 -0.0002 0.0007
C -0.979 1.909 0.252 -0.0003 0.0007 -0.0002
C 1.040 0.577 1.726 -0.0014 0.0003 -0.0013
S 1.439 -2.587 0.453 -0.0009 0.0041 0.0019
C 3.672 -3.747 2.620 -0.0062 -0.0123 -0.0195
O 4.524 -2.522 4.350 0.0014 -0.0113 -0.0030
C 4.352 -6.552 1.940 0.0643 0.0600 0.1754
C 7.273 -6.716 2.218 -0.0229 -0.0081 -0.0221
F 8.283 -5.520 0.184 0.0062 0.0017 -0.0005
F 7.921 -9.191 2.035 0.0049 -0.0017 0.0017
C -3.484 1.860 1.055 0.0005 0.0002 -0.0003
C -5.358 3.064 -0.339 0.0002 -0.0002 -0.0002
H -6.543 5.383 -6.076 0.0000 0.0001 0.0001
H -8.670 5.019 -3.535 0.0000 -0.0001 0.0001
H -6.724 7.712 -3.712 0.0000 -0.0003 0.0000
H -1.780 5.345 -5.103 -0.0001 -0.0001 0.0000
H 1.543 3.217 -2.640 0.0005 0.0001 -0.0002
H 2.851 1.537 1.586 0.0004 0.0000 0.0001
H 0.550 0.393 3.712 -0.0001 -0.0001 0.0001
H 3.646 -7.611 3.678 0.0023 0.0065 -0.0274
H 3.735 -7.173 0.355 -0.0408 -0.0405 -0.1065
H 8.128 -5.930 3.912 -0.0071 0.0009 0.0010
H -3.970 0.876 2.780 -0.0001 -0.0001 0.0001
H -7.294 3.009 0.316 -0.0002 0.0000 0.0001